Proton affinities of CSC(C)Br (computed, isolated molecules, 298.15 K, ±0.4 kcal/mol)

ion formed,atom,proton affinity (kcal/mol)
C[SH+]C(C)Br,S,194.0